## Geometry, computed (gas phase, Å, at the energy minimum)

24
C7H14N2O
N 2.95 -1.68 -2.01
C -2.26 2.10 1.35
H -0.14 -2.08 -2.41
C 0.47 -1.56 -1.68
H -1.84 2.60 2.23
H -2.37 2.83 0.55
H 1.72 -3.28 -1.53
C 0.00 -0.40 -1.19
H 1.97 -2.11 -0.25
H -0.72 -0.85 1.56
H -0.23 2.32 -0.17
N -1.43 1.00 0.89
C -0.11 1.48 0.52
H 2.79 -1.69 -3.01
H -0.97 -0.05 -1.50
H 0.48 1.83 1.38
O 1.91 0.35 -0.00
H -3.25 1.72 1.61
C 0.71 0.44 -0.21
C -1.33 -0.02 1.92
H -0.87 0.37 2.85
H 3.05 -0.71 -1.74
H -2.32 -0.40 2.15
C 1.78 -2.22 -1.31

Structure: CN(C)CC(=O)/C=C\CN

21
C6H12N2O
C 0.43 2.67 0.81
H -2.52 -3.83 -1.22
H 1.91 1.00 -0.77
H -0.41 -2.93 -1.63
C 1.00 0.52 1.65
H 0.02 2.94 1.79
H 0.35 1.51 -1.45
H 2.08 0.75 1.66
H 1.48 3.01 0.78
C 0.51 -0.57 -1.09
C -1.12 -2.35 -1.05
H 0.88 -0.55 1.51
H 0.59 0.79 2.62
H -3.03 -2.48 -0.32
N 0.30 1.24 0.61
H -1.44 -0.47 -0.10
C 0.82 0.87 -0.70
O 1.32 -1.19 -1.76
H -0.13 3.21 0.04
C -0.79 -1.10 -0.69
N -2.27 -3.01 -0.71

Structure: CN(C)CC(=O)/C=C/N